Bond dissociation enthalpy by substituent, calculated (isolated molecules, 298.15 K, machine-learned potential, ±2 kJ/mol):

substituent: molecule; product; bond dissociation enthalpy (kJ/mol)
- H: FC(F)(F)c1cccnc1 (3-trifluoromethylpyridine); FC(F)(F)c1[c]nccc1 + [H]; 452
- methyl: Cc1cncc(C(F)(F)F)c1; Cc1cn[c]c(C(F)(F)F)c1 + [H]; 452
- benzyl: FC(F)(F)c1cncc(Cc2ccccc2)c1; FC(F)(F)c1[c]ncc(Cc2ccccc2)c1 + [H]; 452
- aminomethyl: NCc1cncc(C(F)(F)F)c1; NCc1cn[c]c(C(F)(F)F)c1 + [H]; 453
- hydroxymethyl: OCc1cncc(C(F)(F)F)c1; OCc1cn[c]c(C(F)(F)F)c1 + [H]; 453
- carboxy: O=C(O)c1cncc(C(F)(F)F)c1; O=C(O)c1cn[c]c(C(F)(F)F)c1 + [H]; 453
- cyclopropyl: FC(F)(F)c1cncc(C2CC2)c1; FC(F)(F)c1[c]ncc(C2CC2)c1 + [H]; 453
- formyl: O=Cc1cncc(C(F)(F)F)c1; O=Cc1cn[c]c(C(F)(F)F)c1 + [H]; 454
- carbamoyl: NC(=O)c1cncc(C(F)(F)F)c1; NC(=O)c1cn[c]c(C(F)(F)F)c1 + [H]; 454
- trifluoromethyl: FC(F)(F)c1cncc(C(F)(F)F)c1; FC(F)(F)c1[c]ncc(C(F)(F)F)c1 + [H]; 454
- methylsulfonyl: CS(=O)(=O)c1cncc(C(F)(F)F)c1; CS(=O)(=O)c1cn[c]c(C(F)(F)F)c1 + [H]; 454
- methylthio: CSc1cncc(C(F)(F)F)c1; CSc1cn[c]c(C(F)(F)F)c1 + [H]; 455
- bromo: FC(F)(F)c1cncc(Br)c1; FC(F)(F)c1[c]ncc(Br)c1 + [H]; 456
- mercapto: FC(F)(F)c1cncc(S)c1; FC(F)(F)c1[c]ncc(S)c1 + [H]; 456
- acetoxy: CC(=O)Oc1cncc(C(F)(F)F)c1; CC(=O)Oc1cn[c]c(C(F)(F)F)c1 + [H]; 456
- nitro: O=[N+]([O-])c1cncc(C(F)(F)F)c1; O=[N+]([O-])c1cn[c]c(C(F)(F)F)c1 + [H]; 456
- amino: Nc1cncc(C(F)(F)F)c1; Nc1cn[c]c(C(F)(F)F)c1 + [H]; 457
- methoxy: COc1cncc(C(F)(F)F)c1; COc1cn[c]c(C(F)(F)F)c1 + [H]; 457
- hydroxy: Oc1cncc(C(F)(F)F)c1; Oc1cn[c]c(C(F)(F)F)c1 + [H]; 457
- acetamido: CC(=O)Nc1cncc(C(F)(F)F)c1; CC(=O)Nc1cn[c]c(C(F)(F)F)c1 + [H]; 457

- trimethylsilyl: C=CCC(=N)OC[Si](C)(C)C; C=CCC(=[N])OC[Si](C)(C)C + [H]; 413
- dimethylphosphino: C=CCC(=N)OCP(C)C; C=CCC(=[N])OCP(C)C + [H]; 413
- H: C=CCC(=N)OC; C=CCC(=[N])OC + [H]; 415
- phenyl: C=CCC(=N)OCc1ccccc1; C=CCC(=[N])OCc1ccccc1 + [H]; 415
- fluoromethyl: C=CCC(=N)OCCF; C=CCC(=[N])OCCF + [H]; 416
- ethynyl: C#CCOC(=N)CC=C; C#CCOC(=[N])CC=C + [H]; 416
- cyano: C=CCC(=N)OCC#N; C=CCC(=[N])OCC#N + [H]; 421

- 2-thienyl: C(=CCC1CC1)=Cc1cccs1; [CH]=C=Cc1cccs1 + [CH2]C1CC1; 290
- 4-chlorophenyl: Clc1ccc(C=C=CCC2CC2)cc1; [CH]=C=Cc1ccc(Cl)cc1 + [CH2]C1CC1; 298
- 4-pyridyl: C(=CCC1CC1)=Cc1ccncc1; [CH]=C=Cc1ccncc1 + [CH2]C1CC1; 301
- methylthio: CSC=C=CCC1CC1; [CH]=C=CSC + [CH2]C1CC1; 306
- mercapto: SC=C=CCC1CC1; [CH]=C=CS + [CH2]C1CC1; 306
- acetoxy: CC(=O)OC=C=CCC1CC1; [CH]=C=COC(C)=O + [CH2]C1CC1; 314
- cyano: N#CC=C=CCC1CC1; [CH]=C=CC#N + [CH2]C1CC1; 315
- H: C=C=CCC1CC1; [CH]=C=C + [CH2]C1CC1; 321
- propargyl: C#CCC=C=CCC1CC1; [CH]=C=CCC#C + [CH2]C1CC1; 321
- cyanomethyl: N#CCC=C=CCC1CC1; [CH]=C=CCC#N + [CH2]C1CC1; 323